Reaction energies, calculated (isolated molecules, 298.15 K, ±0.6 kcal/mol):

reaction: type; reaction enthalpy (kcal/mol); Gibbs energy of reaction (kcal/mol); log10 K
CCC(C)ON=O + ClCl -> CC(CCCl)ON=O + Cl: chlorination of a saturated carbon; -28.7; -28.1; 20.6
CCC(C)ON=O + O -> CCC(C)O + O=NO: hydrolysis of the nitrite; 5.9; 5.0; -3.7
CCC(C)ON=O + C -> CCC + CCON=O: exchange of groups with methane; 6.7; 4.9; -3.6
CCC(C)ON=O + ClCl -> CCC(CCl)ON=O + Cl: chlorination of a saturated carbon; -27.1; -26.5; 19.4
CCCC(C)C(=O)OC + C -> CCCC(C)C + COC=O: exchange of groups with methane; 9.8; 7.8; -5.7
CCCC(C)C(=O)OC + ClCl -> CCCC(C)C(=O)OCCl + Cl: chlorination of a saturated carbon; -27.2; -26.7; 19.5
CCCC(C)C(=O)OC + ClCl -> COC(=O)C(C)CC(C)Cl + Cl: chlorination of a saturated carbon; -32.7; -31.6; 23.2
CCCC(C)C(=O)OC + O -> CCCC(C)C(=O)O + CO: hydrolysis of the C(=O)-O bond; 5.0; 3.7; -2.7
CCCC(C)C(C)(C)C + C -> CC + CCC(C)C(C)(C)C: exchange of groups with methane; 2.7; 2.0; -1.4
CCCC(C)C(C)(C)C + ClCl -> CCC(Cl)C(C)C(C)(C)C + Cl: chlorination of a saturated carbon; -30.8; -29.3; 21.5
CCCC(C)C(C)(C)C + ClCl -> CC(CCCCl)C(C)(C)C + Cl: chlorination of a saturated carbon; -29.2; -28.0; 20.5